Conformers (calculated, gas phase, atoms numbered as in the SMILES, hydrogens last, machine-learned potential, ±0.1 kcal/mol)

CC/C(O)=C\C(=O)C[C@H]1CO1:

{"conformer": "1", "shape": "C1-C2-C3-O4 -92°; C2-C3-O4-H17 177°; C3-C5-C6-O7 -7°; C5-C6-C8-C9 64°; C6-C8-C9-C10 -150°", "delta_e_kcal_per_mol": 0.00}
{"conformer": "2", "shape": "C1-C2-C3-O4 -89°; C2-C3-O4-H17 176°; C3-C5-C6-O7 -10°; C5-C6-C8-C9 64°; C6-C8-C9-C10 -150°", "delta_e_kcal_per_mol": 0.00}
{"conformer": "3", "shape": "C1-C2-C3-O4 -90°; C2-C3-O4-H17 177°; C3-C5-C6-O7 -8°; C5-C6-C8-C9 179°; C6-C8-C9-C10 96°", "delta_e_kcal_per_mol": 0.59}
{"conformer": "4", "shape": "C1-C2-C3-O4 92°; C2-C3-O4-H17 -177°; C3-C5-C6-O7 7°; C5-C6-C8-C9 129°; C6-C8-C9-C10 -152°", "delta_e_kcal_per_mol": 1.17}
{"conformer": "5", "shape": "C1-C2-C3-O4 90°; C2-C3-O4-H17 4°; C3-C5-C6-O7 5°; C5-C6-C8-C9 178°; C6-C8-C9-C10 94°", "delta_e_kcal_per_mol": 1.50}

O=C(O)C#CC[N+](=O)[O-]:

{"conformer": "1", "shape": "O1-C2-O3-H10 0°; C5-C6-N7-O8 -91°", "delta_e_kcal_per_mol": 0.00}
{"conformer": "2", "shape": "O1-C2-O3-H10 0°; C5-C6-N7-O8 86°", "delta_e_kcal_per_mol": 0.23}
{"conformer": "3", "shape": "O1-C2-O3-H10 180°; C5-C6-N7-O8 0°", "delta_e_kcal_per_mol": 1.90}

OB(O)c1ccccc1/N=N/[C@H]1CCCCN1:

{"conformer": "1", "shape": "H18-O1-B2-O3 0°; O1-B2-O3-H19 180°; O1-B2-C4-C5 1°; C8-C9-N10-N11 -2°; N10-N11-C12-C13 112°; N11 on C12 axial; hydrogen bond O3-H···N10 1.92 Å", "delta_e_kcal_per_mol": 0.00}
{"conformer": "2", "shape": "H18-O1-B2-O3 0°; O1-B2-O3-H19 180°; O1-B2-C4-C5 -2°; C8-C9-N10-N11 11°; N10-N11-C12-C13 122°; N11 on C12 axial; hydrogen bond O3-H···N10 1.92 Å", "delta_e_kcal_per_mol": 0.10}
{"conformer": "3", "shape": "H18-O1-B2-O3 0°; O1-B2-O3-H19 -180°; O1-B2-C4-C5 -4°; C8-C9-N10-N11 -17°; N10-N11-C12-C13 -119°; N11 on C12 equatorial; hydrogen bond O3-H···N10 1.97 Å", "delta_e_kcal_per_mol": 1.10}
{"conformer": "4", "shape": "H18-O1-B2-O3 0°; O1-B2-O3-H19 -180°; O1-B2-C4-C5 -2°; C8-C9-N10-N11 7°; N10-N11-C12-C13 125°; N11 on C12 equatorial; hydrogen bond O3-H···N10 1.91 Å", "delta_e_kcal_per_mol": 1.39}
{"conformer": "5", "shape": "H18-O1-B2-O3 179°; O1-B2-O3-H19 -179°; O1-B2-C4-C5 -2°; C8-C9-N10-N11 5°; N10-N11-C12-C13 -140°; N11 on C12 axial; hydrogen bond O3-H···N10 1.85 Å", "delta_e_kcal_per_mol": 3.97}